Computed geometry (isolated molecules, Å, at the energy minimum)

N#CC/C=C/C(=O)OC[N+](=O)[O-], C6H6N2O4:

Rotational constants (GHz): 2.549, 0.371, 0.356

18
C6H6N2O4
N 2.58 1.67 2.96
C 1.45 1.84 2.78
C 0.02 2.03 2.52
C -0.51 1.12 1.45
C 0.22 0.26 0.74
C -0.44 -0.56 -0.29
O -1.61 -0.58 -0.55
O 0.48 -1.33 -0.94
C -0.03 -2.10 -1.97
N -0.24 -1.27 -3.22
O -0.62 -1.90 -4.18
O -0.01 -0.08 -3.17
H -0.52 1.85 3.45
H -0.15 3.07 2.25
H -1.57 1.20 1.25
H 1.28 0.14 0.88
H 0.70 -2.85 -2.23
H -1.01 -2.52 -1.75

N#CC/C=C/C(=O)OCc1ccc(N)cc1, C12H12N2O2:

Rotational constants (GHz): 1.051, 0.203, 0.198

28
C12H12N2O2
N 4.86 -3.09 0.77
C 3.82 -3.57 0.95
C 2.50 -4.14 1.16
C 1.40 -3.36 0.51
C 1.56 -2.25 -0.21
C 0.38 -1.57 -0.80
O -0.76 -1.94 -0.67
O 0.76 -0.49 -1.49
C -0.32 0.28 -2.08
C -0.88 1.27 -1.11
C -0.27 2.52 -0.95
C -0.76 3.44 -0.04
C -1.89 3.15 0.73
N -2.43 4.10 1.59
C -2.51 1.90 0.56
C -2.00 0.98 -0.34
H 2.50 -5.17 0.78
H 2.31 -4.21 2.23
H 0.39 -3.74 0.64
H 2.54 -1.81 -0.39
H -1.08 -0.41 -2.43
H 0.15 0.78 -2.92
H 0.61 2.76 -1.53
H -0.28 4.41 0.07
H -2.98 3.71 2.34
H -1.77 4.77 1.93
H -3.39 1.66 1.14
H -2.48 0.02 -0.45

N#CC/C=C/C(=O)OCc1cccs1, C10H9NO2S:

Rotational constants (GHz): 1.316, 0.248, 0.237

23
C10H9NO2S
N 2.28 4.33 1.75
C 2.77 3.55 1.05
C 3.36 2.55 0.17
C 2.57 1.28 0.10
C 1.44 1.04 0.76
C 0.76 -0.27 0.60
O 1.14 -1.17 -0.10
O -0.34 -0.32 1.36
C -1.10 -1.55 1.26
C -2.01 -1.54 0.08
C -1.75 -2.02 -1.18
C -2.84 -1.83 -2.07
C -3.90 -1.21 -1.47
S -3.58 -0.85 0.17
H 3.47 2.97 -0.83
H 4.37 2.33 0.52
H 2.96 0.50 -0.54
H 0.98 1.76 1.42
H -1.66 -1.60 2.19
H -0.41 -2.39 1.20
H -0.81 -2.48 -1.44
H -2.84 -2.14 -3.10
H -4.85 -0.94 -1.91

N#CC/C=C\C(=O)OCc1cccs1, C10H9NO2S:

Rotational constants (GHz): 1.386, 0.272, 0.243

23
C10H9NO2S
N 4.46 0.58 3.93
C 3.78 0.33 3.02
C 2.92 -0.00 1.89
C 1.94 -1.09 2.25
C 0.94 -1.52 1.47
C 0.67 -0.97 0.13
O 1.35 -0.13 -0.43
O -0.42 -1.52 -0.41
C -0.78 -1.03 -1.72
C -1.59 0.21 -1.66
C -2.95 0.30 -1.83
C -3.44 1.63 -1.73
C -2.43 2.52 -1.48
S -0.91 1.76 -1.37
H 2.39 0.89 1.56
H 3.54 -0.31 1.05
H 2.06 -1.55 3.22
H 0.28 -2.31 1.81
H 0.13 -0.90 -2.30
H -1.38 -1.83 -2.16
H -3.57 -0.56 -2.03
H -4.47 1.91 -1.84
H -2.52 3.59 -1.35